Relaxed molecules, calculated positions (Å). Atoms in the order of the SMILES, hydrogens last

# CS/C=C/C[SiH3]

Angles: C1–S2–C3 100°, S2–C3–C4 123°, C3–C4–C5 124°, C4–C5–Si6 111°

atom,x (Å),y (Å),z (Å)
C1,-2.049,-2.331,1.542
S2,-2.181,-0.780,0.633
C3,-0.490,-0.513,0.268
C4,0.083,0.693,0.324
C5,1.468,0.983,-0.160
Si6,1.435,1.840,-1.832
H7,-3.062,-2.665,1.750
H8,-1.516,-2.190,2.479
H9,-1.548,-3.084,0.937
H10,0.066,-1.375,-0.088
H11,-0.502,1.530,0.689
H12,1.997,1.624,0.550
H13,2.041,0.059,-0.258
H14,0.585,3.046,-1.755
H15,0.876,0.923,-2.843
H16,2.798,2.242,-2.238

# C#C[C@H]1CC[C@@H](CC=C)C1

Angles: C1–C2–C3 179°, C2–C3–C4 114°, C2–C3–C10 115°, C4–C3–C10 103°, C3–C4–C5 105°, C4–C5–C6 106°, C5–C6–C7 113°, C5–C6–C10 104°, C7–C6–C10 114°, C6–C7–C8 113°, C7–C8–C9 125°, C3–C10–C6 103°

atom,x (Å),y (Å),z (Å)
C1,-0.568,-0.997,-3.976
C2,-0.441,-1.120,-2.782
C3,-0.268,-1.252,-1.341
C4,1.150,-1.689,-0.920
C5,1.330,-1.148,0.515
C6,0.071,-0.313,0.825
C7,0.346,0.888,1.724
C8,-0.896,1.648,2.067
C9,-1.121,2.920,1.744
C10,-0.480,0.043,-0.553
H11,-0.686,-0.890,-5.025
H12,-0.988,-1.991,-0.975
H13,1.871,-1.234,-1.596
H14,1.274,-2.767,-0.990
H15,1.464,-1.944,1.245
H16,2.214,-0.511,0.571
H17,-0.663,-0.956,1.322
H18,0.823,0.536,2.643
H19,1.058,1.553,1.227
H20,-1.664,1.097,2.604
H21,-0.382,3.499,1.205
H22,-2.045,3.415,2.009
H23,-1.518,0.371,-0.540
H24,0.120,0.841,-1.000

# CC(=O)N/C=C/C=C/c1ccc(F)cc1

Angles: C1–C2–O3 123°, C1–C2–N4 115°, O3–C2–N4 122°, C2–N4–C5 122°, N4–C5–C6 124°, C5–C6–C7 122°, C6–C7–C8 123°, C7–C8–C9 127°, C8–C9–C10 123°, C8–C9–C15 119°, C10–C9–C15 118°, C9–C10–C11 121°, C10–C11–C12 119°, C11–C12–F13 119°, C11–C12–C14 122°, F13–C12–C14 119°, C12–C14–C15 118°, C9–C15–C14 122°

atom,x (Å),y (Å),z (Å)
C1,-0.446,-4.036,4.474
C2,-1.002,-3.218,3.338
O3,-2.164,-3.284,2.994
N4,-0.101,-2.391,2.712
C5,-0.456,-1.578,1.642
C6,0.399,-0.756,1.014
C7,-0.001,0.077,-0.097
C8,0.839,0.912,-0.734
C9,0.515,1.787,-1.861
C10,-0.769,1.884,-2.414
C11,-1.028,2.729,-3.483
C12,0.009,3.484,-4.003
F13,-0.242,4.303,-5.039
C14,1.289,3.422,-3.491
C15,1.530,2.570,-2.419
H16,-1.020,-3.817,5.371
H17,-0.582,-5.090,4.241
H18,0.608,-3.845,4.668
H19,0.848,-2.380,3.039
H20,-1.495,-1.667,1.361
H21,1.433,-0.705,1.339
H22,-1.038,0.003,-0.408
H23,1.868,0.951,-0.392
H24,-1.581,1.298,-2.008
H25,-2.016,2.809,-3.912
H26,2.072,4.027,-3.923
H27,2.528,2.509,-2.006

# COCC=C=CCO

Angles: C1–O2–C3 112°, O2–C3–C4 112°, C3–C4–C5 123°, C4–C5–C6 178°, C5–C6–C7 123°, C6–C7–O8 112°

atom,x (Å),y (Å),z (Å)
C1,-0.268,-2.546,0.314
O2,-1.486,-2.144,0.901
C3,-1.905,-0.873,0.449
C4,-1.043,0.239,0.987
C5,-0.375,1.062,0.219
C6,0.293,1.852,-0.583
C7,1.698,1.559,-1.028
O8,2.607,2.568,-0.612
H9,-0.349,-2.565,-0.778
H10,-0.058,-3.549,0.676
H11,0.554,-1.883,0.592
H12,-1.912,-0.836,-0.645
H13,-2.926,-0.757,0.809
H14,-0.986,0.340,2.064
H15,-0.156,2.775,-0.931
H16,2.002,0.576,-0.664
H17,1.754,1.554,-2.115
H18,2.557,2.626,0.345

# O=C1OC[C@H](CO)[C@H]1C1CC1

Angles: O1–C2–O3 122°, O1–C2–C8 128°, O3–C2–C8 109°, C2–O3–C4 110°, O3–C4–C5 105°, C4–C5–C6 114°, C4–C5–C8 102°, C6–C5–C8 115°, C5–C6–O7 108°, C2–C8–C5 102°, C2–C8–C9 114°, C5–C8–C9 116°, C8–C9–C10 119°, C8–C9–C11 119°, C10–C9–C11 60°, C9–C10–C11 60°, C9–C11–C10 60°

atom,x (Å),y (Å),z (Å)
O1,1.388,1.581,2.215
C2,1.209,1.330,1.060
O3,1.935,1.915,0.072
C4,1.504,1.433,-1.211
C5,0.802,0.109,-0.931
C6,-0.191,-0.304,-1.995
O7,-1.217,0.677,-2.054
C8,0.205,0.366,0.449
C9,-0.050,-0.845,1.292
C10,-1.364,-1.568,1.150
C11,-1.064,-0.775,2.392
H12,2.386,1.336,-1.838
H13,0.818,2.157,-1.649
H14,1.552,-0.682,-0.847
H15,-0.606,-1.282,-1.739
H16,0.317,-0.388,-2.960
H17,-1.847,0.420,-2.728
H18,-0.726,0.929,0.325
H19,0.823,-1.457,1.484
H20,-1.361,-2.645,1.223
H21,-2.082,-1.157,0.455
H22,-0.855,-1.314,3.302
H23,-1.578,0.164,2.528

# O=C(CCCO)C(O)O

Angles: O1–C2–C3 124°, O1–C2–C7 118°, C3–C2–C7 118°, C2–C3–C4 112°, C3–C4–C5 113°, C4–C5–O6 112°, C2–C7–O8 111°, C2–C7–O9 104°, O8–C7–O9 112°

atom,x (Å),y (Å),z (Å)
O1,-0.804,-1.931,-0.016
C2,-0.822,-0.780,0.360
C3,-1.114,0.384,-0.545
C4,-0.242,0.368,-1.800
C5,1.244,0.462,-1.479
O6,1.559,1.609,-0.710
C7,-0.485,-0.492,1.827
O8,-0.336,-1.660,2.537
O9,0.720,0.258,1.761
H10,-0.979,1.318,-0.001
H11,-2.167,0.310,-0.824
H12,-0.427,-0.549,-2.360
H13,-0.527,1.211,-2.429
H14,1.573,-0.445,-0.963
H15,1.810,0.535,-2.405
H16,1.393,1.382,0.210
H17,-1.265,0.108,2.303
H18,-0.223,-2.364,1.881
H19,1.088,0.277,2.649

# CC(=O)Oc1ncccc1-c1ccccc1

Angles: C1–C2–O3 127°, C1–C2–O4 110°, O3–C2–O4 123°, C2–O4–C5 116°, O4–C5–N6 115°, O4–C5–C10 119°, N6–C5–C10 126°, C5–N6–C7 117°, N6–C7–C8 123°, C7–C8–C9 118°, C8–C9–C10 120°, C5–C10–C9 116°, C5–C10–C11 123°, C9–C10–C11 121°, C10–C11–C12 121°, C10–C11–C16 120°, C12–C11–C16 119°, C11–C12–C13 120°, C12–C13–C14 120°, C13–C14–C15 120°, C14–C15–C16 120°, C11–C16–C15 120°

atom,x (Å),y (Å),z (Å)
C1,0.490,-2.150,-2.583
C2,1.016,-1.034,-1.739
O3,1.219,0.094,-2.088
O4,1.231,-1.471,-0.463
C5,1.631,-0.507,0.448
N6,2.892,-0.575,0.811
C7,3.318,0.319,1.711
C8,2.500,1.298,2.249
C9,1.171,1.342,1.846
C10,0.693,0.415,0.926
C11,-0.715,0.432,0.476
C12,-1.489,-0.731,0.481
C13,-2.818,-0.692,0.077
C14,-3.388,0.506,-0.342
C15,-2.624,1.666,-0.349
C16,-1.295,1.631,0.058
H17,0.421,-1.821,-3.613
H18,-0.496,-2.430,-2.216
H19,1.138,-3.018,-2.499
H20,4.358,0.240,2.001
H21,2.890,2.004,2.967
H22,0.493,2.081,2.252
H23,-1.050,-1.662,0.811
H24,-3.410,-1.597,0.093
H25,-4.421,0.533,-0.661
H26,-3.058,2.599,-0.682
H27,-0.694,2.528,0.028

# O=CC/C(=N\O)B(O)O

Angles: O1–C2–C3 125°, C2–C3–C4 113°, C3–C4–N5 123°, C3–C4–B7 123°, N5–C4–B7 114°, C4–N5–O6 113°, C4–B7–O8 117°, C4–B7–O9 122°, O8–B7–O9 121°

atom,x (Å),y (Å),z (Å)
O1,1.918,-1.132,0.956
C2,1.553,-0.094,1.446
C3,0.331,0.679,1.010
C4,-0.420,-0.001,-0.092
N5,-1.257,-0.952,0.111
O6,-1.390,-1.268,1.462
B7,-0.223,0.352,-1.611
O8,0.606,1.386,-1.911
O9,-0.859,-0.334,-2.591
H10,2.121,0.373,2.269
H11,-0.299,0.819,1.890
H12,0.670,1.664,0.684
H13,-2.027,-1.986,1.450
H14,0.676,1.527,-2.858
H15,-1.399,-1.035,-2.214